Conformers of NCCC(N)CCN (computed, isolated molecules, atoms numbered as in the SMILES, hydrogens last, ±0.4 kJ/mol)

conformer: shape | energy above the lowest (kJ/mol)
- 1: H9-N1-C2-C3 55°; N1-C2-C3-C4 -178°; C2-C3-C4-N5 -63°; C3-C4-N5-H16 -174°; C3-C4-C6-C7 -168°; hydrogen bond N5-H···N8 2.17 Å | 0.0
- 2: H9-N1-C2-C3 -65°; N1-C2-C3-C4 77°; C2-C3-C4-N5 -60°; C3-C4-N5-H16 -64°; C3-C4-C6-C7 -61°; hydrogen bond N1-H···N5 2.25 Å | 2.9
- 3: H9-N1-C2-C3 -64°; N1-C2-C3-C4 -58°; C2-C3-C4-N5 -179°; C3-C4-N5-H16 -63°; C3-C4-C6-C7 -55°; hydrogen bond N8-H···N5 2.24 Å | 3.4
- 4: H9-N1-C2-C3 -179°; N1-C2-C3-C4 65°; C2-C3-C4-N5 -74°; C3-C4-N5-H16 -64°; C3-C4-C6-C7 53°; hydrogen bond N5-H···N8 2.26 Å; hydrogen bond N5-H···N1 2.29 Å | 3.8
- 5: H9-N1-C2-C3 -63°; N1-C2-C3-C4 -173°; C2-C3-C4-N5 -63°; C3-C4-N5-H16 178°; C3-C4-C6-C7 -174° | 6.4